Bond dissociation enthalpies (calculated, gas phase, 298.15 K, some bonds left out, ±0.02 eV)

**C#CCCC(=O)OOC**

bond	radicals formed	bond dissociation enthalpy (eV)
C-C	[C]#C + [CH2]CC(=O)OOC	5.416
C-C	C#C[CH2] + [CH2]C(=O)OOC	3.261
C-O	C#CCC[C]=O + CO[O]	3.363
O-O	C#CCCC([O])=O + methoxy radical (C[O])	1.614
C-O	C#CCCC(=O)O[O] + methyl radical ([CH3])	3.257
C-H	[C]#CCCC(=O)OOC + hydrogen atom ([H])	5.788
C-H	C#C[CH]CC(=O)OOC + hydrogen atom ([H])	3.888
C-H	C#CC[CH]C(=O)OOC + hydrogen atom ([H])	4.144

**C=Cc1cccc(NC(=O)Cc2ccccc2)c1**

bond	radicals formed	bond dissociation enthalpy (eV)
C-C	vinyl radical ([CH]=C) + O=C(Cc1ccccc1)Nc1c[c]ccc1	5.035
C-N	C=Cc1c[c]ccc1 + [NH]C(=O)Cc1ccccc1	4.852
C-N	C=Cc1cccc([NH])c1 + O=[C]Cc1ccccc1	3.713
C-C	C=Cc1cccc(N[C]=O)c1 + benzyl radical ([CH2]c1ccccc1)	3.322
C-C	[CH2]C(=O)Nc1cccc(C=C)c1 + phenyl radical ([c]1ccccc1)	4.354
C-H	[CH]=Cc1cccc(NC(=O)Cc2ccccc2)c1 + hydrogen atom ([H])	4.827
C-H	C=[C]c1cccc(NC(=O)Cc2ccccc2)c1 + hydrogen atom ([H])	4.502
C-H	C=Cc1[c]ccc(NC(=O)Cc2ccccc2)c1 + hydrogen atom ([H])	4.906
C-H	C=Cc1c[c]cc(NC(=O)Cc2ccccc2)c1 + hydrogen atom ([H])	4.894
C-H	C=Cc1cc[c]c(NC(=O)Cc2ccccc2)c1 + hydrogen atom ([H])	4.924
N-H	C=Cc1cccc([N]C(=O)Cc2ccccc2)c1 + hydrogen atom ([H])	4.281
C-H	C=Cc1cccc(NC(=O)[CH]c2ccccc2)c1 + hydrogen atom ([H])	3.857
C-H	C=Cc1cccc(NC(=O)Cc2[c]cccc2)c1 + hydrogen atom ([H])	4.897
C-H	C=Cc1cccc(NC(=O)Cc2c[c]ccc2)c1 + hydrogen atom ([H])	4.890
C-H	C=Cc1cccc(NC(=O)Cc2cc[c]cc2)c1 + hydrogen atom ([H])	4.902
C-H	C=Cc1[c]c(NC(=O)Cc2ccccc2)ccc1 + hydrogen atom ([H])	4.882

**N#Cc1ccc(C(O)CC(=O)CF)cc1**

bond	radicals formed	bond dissociation enthalpy (eV)
C-C	[C]#N + O=C(CF)CC(O)c1cc[c]cc1	5.820
C-C	N#Cc1cc[c]cc1 + O=C(CF)C[CH]O	4.330
C-O	N#Cc1ccc([CH]CC(=O)CF)cc1 + hydroxyl radical ([OH])	3.659
C-C	N#Cc1ccc([CH]O)cc1 + [CH2]C(=O)CF	2.975
C-C	[CH2]C(O)c1ccc(C#N)cc1 + O=[C]CF	3.829
C-C	N#Cc1ccc(C(O)C[C]=O)cc1 + [CH2]F	3.659
C-F	[CH2]C(=O)CC(O)c1ccc(C#N)cc1 + fluorine atom ([F])	4.492
C-H	N#Cc1[c]cc(C(O)CC(=O)CF)cc1 + hydrogen atom ([H])	4.958
C-H	N#Cc1c[c]c(C(O)CC(=O)CF)cc1 + hydrogen atom ([H])	4.891
C-H	N#Cc1ccc([C](O)CC(=O)CF)cc1 + hydrogen atom ([H])	3.556
O-H	N#Cc1ccc(C([O])CC(=O)CF)cc1 + hydrogen atom ([H])	4.724
C-H	N#Cc1ccc(C(O)[CH]C(=O)CF)cc1 + hydrogen atom ([H])	4.088
C-H	N#Cc1ccc(C(O)CC(=O)[CH]F)cc1 + hydrogen atom ([H])	3.932

**OB(O)C1CN1**

bond	radicals formed	bond dissociation enthalpy (eV)
B-O	hydroxyl radical ([OH]) + O[B]C1CN1	6.539
C-B	O[B]O + [CH]1CN1	4.858
O-H	[O]B(O)C1CN1 + hydrogen atom ([H])	5.021
C-H	OB(O)[C]1CN1 + hydrogen atom ([H])	4.342
C-H	OB(O)C1[CH]N1 + hydrogen atom ([H])	4.554
N-H	OB(O)C1C[N]1 + hydrogen atom ([H])	4.126

**O=C(NC[N+](=O)[O-])NC[N+](=O)[O-]**

bond	radicals formed	bond dissociation enthalpy (eV)
C-N	O=[C]NC[N+](=O)[O-] + [NH]C[N+](=O)[O-]	4.222
C-N	[NH]C(=O)NC[N+](=O)[O-] + [CH2][N+](=O)[O-]	4.088
N-H	O=C([N]C[N+](=O)[O-])NC[N+](=O)[O-] + hydrogen atom ([H])	4.725
C-H	O=C(N[CH][N+](=O)[O-])NC[N+](=O)[O-] + hydrogen atom ([H])	3.862
C-N	[CH2]NC(=O)NC[N+](=O)[O-] + O=[N+][O-]	2.441

**COc1cc(C(F)(F)F)nc(S(C)(=O)=O)n1**

bond	radicals formed	bond dissociation enthalpy (eV)
C-O	methyl radical ([CH3]) + CS(=O)(=O)c1nc([O])cc(C(F)(F)F)n1	3.736
C-O	methoxy radical (C[O]) + CS(=O)(=O)c1n[c]cc(C(F)(F)F)n1	4.773
C-C	COc1c[c]nc(S(C)(=O)=O)n1 + F[C](F)F	4.527
C-F	COc1cc([C](F)F)nc(S(C)(=O)=O)n1 + fluorine atom ([F])	5.116
C-S	COc1cc(C(F)(F)F)n[c]n1 + C[S](=O)=O	3.240
C-S	COc1cc(C(F)(F)F)nc([S](=O)=O)n1 + methyl radical ([CH3])	3.268
C-H	[CH2]Oc1cc(C(F)(F)F)nc(S(C)(=O)=O)n1 + hydrogen atom ([H])	4.348
C-H	COc1[c]c(C(F)(F)F)nc(S(C)(=O)=O)n1 + hydrogen atom ([H])	5.107
C-H	[CH2]S(=O)(=O)c1nc(OC)cc(C(F)(F)F)n1 + hydrogen atom ([H])	4.570

**Cc1cc2cccc(CO)c2[nH]1**

bond	radicals formed	bond dissociation enthalpy (eV)
C-C	methyl radical ([CH3]) + OCc1cccc2c[c][nH]c12	4.825
C-C	Cc1cc2ccc[c]c2[nH]1 + [CH2]O	4.458
C-O	[CH2]c1cccc2cc(C)[nH]c12 + hydroxyl radical ([OH])	3.596
C-H	[CH2]c1cc2cccc(CO)c2[nH]1 + hydrogen atom ([H])	3.777
C-H	Cc1[c]c2cccc(CO)c2[nH]1 + hydrogen atom ([H])	5.192
C-H	Cc1cc2[c]ccc(CO)c2[nH]1 + hydrogen atom ([H])	4.902
C-H	Cc1cc2c[c]cc(CO)c2[nH]1 + hydrogen atom ([H])	4.900
C-H	Cc1cc2cc[c]c(CO)c2[nH]1 + hydrogen atom ([H])	4.903
C-H	Cc1cc2cccc([CH]O)c2[nH]1 + hydrogen atom ([H])	3.631
O-H	Cc1cc2cccc(C[O])c2[nH]1 + hydrogen atom ([H])	4.556
N-H	CC1=Cc2cccc(CO)c2[N]1 + hydrogen atom ([H])	4.050